Tautomers, calculated (gas phase, 298.15 K, ±1.7 kJ/mol)

| tautomer A | tautomer B | ΔH (A to B) (kJ/mol) | ΔG (A to B) (kJ/mol) | B at equilibrium (%) |
| --- | --- | --- | --- | --- |
| O=NCCc1nnon1 | ON=CCc1nnon1 | -60.8 | -59.9 | >99 |
| O=NCCc1nnsn1 | ON=CCc1nnsn1 | -61.8 | -60.7 | >99 |
| O=NCN1CCC1S | ON=CN1CCC1S | -84.3 | -82.8 | >99 |